Relaxed molecules: computed positions (Å); atoms in the order of the SMILES, hydrogens last

atom x y z
C1 -0.46 0.64 2.57
C2 -0.24 -0.22 1.57
C3 -0.93 -1.55 1.48
C4 0.73 0.11 0.48
C5 0.08 0.30 -0.86
O6 -1.08 0.29 -1.12
O7 1.07 0.51 -1.81
C8 0.69 0.75 -3.10
F9 0.03 -0.27 -3.62
F10 -0.06 1.84 -3.20
F11 1.80 0.93 -3.80
H12 0.05 1.59 2.61
H13 -1.15 0.41 3.36
H14 -1.61 -1.69 2.32
H15 -1.50 -1.63 0.56
H16 -0.20 -2.36 1.49
H17 1.29 1.02 0.70
H18 1.48 -0.68 0.36

Bonds of each atom but hydrogen, with their lengths:
C1: C2 1.34, H12 1.08, H13 1.07
C2: C1 1.34, C3 1.50, C4 1.50
C3: C2 1.50, H14 1.09, H15 1.09, H16 1.09
C4: C2 1.50, C5 1.50, H17 1.09, H18 1.10
C5: C4 1.50, O6 1.19, O7 1.39
O6: C5 1.19
O7: C5 1.39, C8 1.37
C8: O7 1.37, F9 1.32, F10 1.33, F11 1.32
F9: C8 1.32
F10: C8 1.33
F11: C8 1.32

Double bonds: C1=C2, C5=O6

SMILES: C=C(C)CC(=O)OC(F)(F)F

atom x y z
N1 0.00 0.67 1.45
C2 0.42 0.27 0.13
C3 -0.63 0.26 -0.95
C4 -0.12 -1.02 -0.37
Br5 0.99 -2.15 -1.43
H6 -0.02 1.67 1.53
H7 0.63 0.31 2.15
H8 1.43 0.52 -0.20
H9 -0.32 0.51 -1.95
H10 -1.63 0.55 -0.66
H11 -0.76 -1.59 0.29

Bonds of each atom but hydrogen, with their lengths:
N1: C2 1.44, H6 1.00, H7 1.01
C2: N1 1.44, C3 1.51, C4 1.49, H8 1.09
C3: C2 1.51, C4 1.49, H9 1.08, H10 1.08
C4: C2 1.49, C3 1.49, Br5 1.91, H11 1.08
Br5: C4 1.91

SMILES: N[C@@H]1C[C@H]1Br

atom x y z
C1 -1.82 0.31 0.02
C2 -1.16 -1.02 -0.32
C3 -1.53 -1.42 -1.75
C4 -1.66 -2.10 0.63
C5 0.38 -0.92 -0.20
C6 0.94 -0.79 1.22
C7 2.24 0.01 1.06
C8 1.87 1.06 0.03
O9 1.04 2.02 0.72
C10 0.93 3.23 0.16
F11 2.11 3.85 0.03
F12 0.39 3.19 -1.06
F13 0.16 3.97 0.94
C14 1.00 0.25 -0.95
O15 0.91 0.49 -2.13
H16 -2.91 0.20 -0.02
H17 -1.56 0.66 1.02
H18 -1.55 1.09 -0.70
H19 -2.62 -1.49 -1.84
H20 -1.17 -0.69 -2.48
H21 -1.11 -2.39 -2.00
H22 -2.73 -2.24 0.50
H23 -1.48 -1.83 1.67
H24 -1.17 -3.05 0.43
H25 0.80 -1.82 -0.67
H26 0.26 -0.23 1.86
H27 1.11 -1.76 1.69
H28 2.61 0.46 1.98
H29 3.03 -0.62 0.64
H30 2.70 1.56 -0.46

Bonds of each atom but hydrogen, with their lengths:
C1: C2 1.52, H16 1.10, H17 1.09, H18 1.10
C2: C1 1.52, C3 1.53, C4 1.52, C5 1.55
C3: C2 1.53, H19 1.10, H20 1.09, H21 1.09
C4: C2 1.52, H22 1.09, H23 1.09, H24 1.09
C5: C2 1.55, C6 1.53, C14 1.52, H25 1.10
C6: C5 1.53, C7 1.53, H26 1.09, H27 1.09
C7: C6 1.53, C8 1.52, H28 1.09, H29 1.09
C8: C7 1.52, O9 1.44, C14 1.54, H30 1.09
O9: C8 1.44, C10 1.34
C10: O9 1.34, F11 1.34, F12 1.33, F13 1.32
F11: C10 1.34
F12: C10 1.33
F13: C10 1.32
C14: C5 1.52, C8 1.54, O15 1.21
O15: C14 1.21

Double bond: C14=O15

C8 [C@H]: H30, O9, C14 anticlockwise seen from C7

SMILES: CC(C)(C)[C@@H]1CC[C@H](OC(F)(F)F)C1=O

atom x y z
O1 2.86 1.87 1.90
C2 2.40 1.88 0.55
C3 0.91 1.96 0.47
C4 0.17 1.05 -0.12
C5 -0.55 0.13 -0.72
C6 -1.10 -1.08 -0.06
C7 -1.20 -2.35 -0.86
C8 -2.44 -1.59 -0.50
H9 2.44 1.13 2.34
H10 2.85 2.76 0.10
H11 2.76 1.00 0.00
H12 0.43 2.81 0.94
H13 -0.77 0.26 -1.77
H14 -0.86 -1.18 0.99
H15 -1.00 -3.28 -0.35
H16 -0.86 -2.31 -1.88
H17 -3.09 -2.00 0.25
H18 -2.94 -1.04 -1.29

Bonds of each atom but hydrogen, with their lengths:
O1: C2 1.43, H9 0.96
C2: O1 1.43, C3 1.49, H10 1.09, H11 1.10
C3: C2 1.49, C4 1.31, H12 1.08
C4: C3 1.31, C5 1.31
C5: C4 1.31, C6 1.48, H13 1.08
C6: C5 1.48, C7 1.50, C8 1.50, H14 1.08
C7: C6 1.50, C8 1.50, H15 1.08, H16 1.08
C8: C6 1.50, C7 1.50, H17 1.07, H18 1.08

Double bonds: C3=C4, C4=C5

SMILES: OCC=C=CC1CC1

atom x y z
C1 -3.16 1.43 1.40
O2 -1.78 1.07 1.35
C3 -1.46 0.24 0.36
O4 -2.25 -0.20 -0.44
C5 0.00 -0.14 0.37
N6 0.93 0.84 0.91
C7 1.72 0.88 -0.20
O8 2.80 1.37 -0.43
C9 0.75 -0.02 -0.98
C10 1.36 -1.29 -1.54
N11 2.19 -1.93 -0.52
H12 -3.46 1.92 0.48
H13 -3.26 2.11 2.24
H14 -3.77 0.54 1.55
H15 0.11 -1.14 0.80
H16 1.14 1.09 1.87
H17 0.18 0.51 -1.74
H18 1.92 -1.02 -2.45
H19 0.57 -1.97 -1.83
H20 2.43 -2.87 -0.80
H21 3.06 -1.42 -0.41

Bonds of each atom but hydrogen, with their lengths:
C1: O2 1.43, H12 1.08, H13 1.09, H14 1.09
O2: C1 1.43, C3 1.33
C3: O2 1.33, O4 1.21, C5 1.51
O4: C3 1.21
C5: C3 1.51, N6 1.45, C9 1.55, H15 1.09
N6: C5 1.45, C7 1.36, H16 1.01
C7: N6 1.36, O8 1.21, C9 1.54
O8: C7 1.21
C9: C5 1.55, C7 1.54, C10 1.52, H17 1.09
C10: C9 1.52, N11 1.46, H18 1.10, H19 1.08
N11: C10 1.46, H20 1.01, H21 1.01

Double bonds: C3=O4, C7=O8

SMILES: COC(=O)[C@@H]1NC(=O)[C@H]1CN

atom x y z
C1 1.07 0.77 1.51
C2 0.27 1.08 0.26
C3 0.57 0.15 -0.91
C4 0.35 -1.32 -0.62
N5 -1.09 -1.65 -0.38
O6 -1.91 -1.20 -1.18
O7 -1.36 -2.36 0.56
O8 -1.09 0.97 0.67
O9 -1.90 1.54 -0.38
H10 0.80 -0.20 1.92
H11 2.14 0.77 1.29
H12 0.87 1.52 2.27
H13 0.46 2.10 -0.06
H14 -0.03 0.44 -1.77
H15 1.62 0.27 -1.20
H16 0.88 -1.68 0.26
H17 0.62 -1.93 -1.48
H18 -2.25 0.73 -0.78

Bonds of each atom but hydrogen, with their lengths:
C1: C2 1.52, H10 1.09, H11 1.09, H12 1.09
C2: C1 1.52, C3 1.52, O8 1.42, H13 1.09
C3: C2 1.52, C4 1.51, H14 1.09, H15 1.10
C4: C3 1.51, N5 1.50, H16 1.09, H17 1.09
N5: C4 1.50, O6 1.23, O7 1.21
O6: N5 1.23
O7: N5 1.21
O8: C2 1.42, O9 1.44
O9: O8 1.44, H18 0.97

Double bond: N5=O6

C2 [C@@H]: H13, C3, O8 clockwise seen from C1

SMILES: C[C@@H](CC[N+](=O)[O-])OO

atom x y z
C1 -0.80 1.43 2.02
O2 0.42 1.26 1.29
P3 0.64 -0.07 0.50
O4 0.50 -1.33 1.24
O5 2.07 0.10 -0.11
C6 2.41 1.29 -0.83
O7 -0.41 0.06 -0.67
C8 -0.71 -1.09 -1.48
C9 -1.89 -1.90 -0.94
O10 -2.78 -2.23 -1.67
O11 -1.86 -2.24 0.34
H12 -1.64 1.51 1.33
H13 -0.69 2.35 2.59
H14 -0.95 0.59 2.70
H15 3.35 1.08 -1.33
H16 2.53 2.12 -0.14
H17 1.64 1.53 -1.57
H18 -0.99 -0.72 -2.46
H19 0.16 -1.74 -1.56
H20 -1.00 -1.99 0.76

Bonds of each atom but hydrogen, with their lengths:
C1: O2 1.43, H12 1.09, H13 1.09, H14 1.09
O2: C1 1.43, P3 1.56
P3: O2 1.56, O4 1.47, O5 1.56, O7 1.58
O4: P3 1.47
O5: P3 1.56, C6 1.43
C6: O5 1.43, H15 1.09, H16 1.09, H17 1.09
O7: P3 1.58, C8 1.44
C8: O7 1.44, C9 1.53, H18 1.08, H19 1.09
C9: C8 1.53, O10 1.20, O11 1.32
O10: C9 1.20
O11: C9 1.32, H20 0.99

Double bonds: P3=O4, C9=O10

SMILES: COP(=O)(OC)OCC(=O)O

atom x y z
C1 -1.96 0.74 0.19
C2 -0.83 0.23 -0.68
O3 -0.69 1.17 -1.75
C4 0.44 0.12 0.09
C5 1.13 -1.01 0.27
C6 2.38 -1.01 1.05
O7 3.04 -2.00 1.26
H8 -2.87 0.82 -0.41
H9 -2.14 0.06 1.02
H10 -1.72 1.72 0.58
H11 -1.09 -0.76 -1.09
H12 0.01 0.86 -2.32
H13 0.82 1.05 0.50
H14 0.80 -1.96 -0.13
H15 2.69 -0.03 1.44

Bonds of each atom but hydrogen, with their lengths:
C1: C2 1.51, H8 1.09, H9 1.09, H10 1.08
C2: C1 1.51, O3 1.43, C4 1.49, H11 1.10
O3: C2 1.43, H12 0.95
C4: C2 1.49, C5 1.34, H13 1.09
C5: C4 1.34, C6 1.47, H14 1.08
C6: C5 1.47, O7 1.21, H15 1.10
O7: C6 1.21

Double bonds: C4=C5, C6=O7

C2 [C@@H]: H11, O3, C4 clockwise seen from C1
C4=C5 E: C2 and C6 on opposite sides

SMILES: C[C@@H](O)/C=C/C=O